**Electron affinities of radicals (computed, gas phase, 298.15 K, machine-learned potential, ±0.02 eV)**

| radical | anion | electron affinity (eV) |
| --- | --- | --- |
| CC(=O)OC(C)(C)C[NH] | CC(=O)OC(C)(C)C[NH-] | 0.987 |
| [CH2]C(=O)NCC(C)(C)S | [CH2-]C(=O)NCC(C)(C)S | 1.690 |
| [CH2]C(=O)OC(C)(C)CN | [CH2-]C(=O)OC(C)(C)CN | 1.864 |
| [CH2]C(=O)OC(C)(C)CF | [CH2-]C(=O)OC(C)(C)CF | 1.934 |
| [CH2]C(=O)OCC(C)(C)F | [CH2-]C(=O)OCC(C)(C)F | 2.018 |
| [CH2]C(=O)NCC(C)(C)O | [CH2-]C(=O)NCC(C)(C)O | 2.025 |
| [CH2]C(=O)OC(C)(C)CS | [CH2-]C(=O)OC(C)(C)CS | 2.036 |
| [CH2]C(=O)OCC(C)(C)S | [CH2-]C(=O)OCC(C)(C)S | 2.037 |
| [CH2]C(=O)OCC(C)(C)O | [CH2-]C(=O)OCC(C)(C)O | 2.247 |
| CC(=O)OC(C)(C)C[S] | CC(=O)OC(C)(C)C[S-] | 2.314 |
| CC(=O)OCC(C)(C)[O] | CC(=O)OCC(C)(C)[O-] | 2.336 |
| CC(=O)OCC(C)(C)[S] | CC(=O)OCC(C)(C)[S-] | 2.456 |
| CC(=O)NCC(C)(C)[O] | CC(=O)NCC(C)(C)[O-] | 2.648 |
| CC(=O)NCC(C)(C)[S] | CC(=O)NCC(C)(C)[S-] | 2.668 |
| CC(=O)[N]CC(C)(C)S | CC(=O)[N-]CC(C)(C)S | 2.948 |
| CC(=O)[N]CC(C)(C)O | CC(=O)[N-]CC(C)(C)O | 3.069 |
| CC(C)(Br)CC([NH])=O | CC(C)(Br)CC([NH-])=O | 3.213 |
| CC(C)(Br)CC([O])=O | CC(C)(Br)CC(=O)[O-] | 3.813 |